# Enthalpies of homolysis (calculated, isolated molecules, 298.15 K, some bonds left out, ±2 kJ/mol)

## CSN1CCN([N+](=O)[O-])CC1

bond: radicals formed | enthalpy of homolysis (kJ/mol)
C-H: CSN1C[CH]N([N+](=O)[O-])CC1 + [H] | 396
C-H: [CH2]SN1CCN([N+](=O)[O-])CC1 + [H] | 395
C-H: CSN1[CH]CN([N+](=O)[O-])CC1 + [H] | 393
N-S: C[S] + O=[N+]([O-])N1CC[N]CC1 | 260
C-S: [CH3] + O=[N+]([O-])N1CCN([S])CC1 | 247
N-N: CSN1CC[N]CC1 + O=[N+][O-] | 202

## Cc1ccc(CCO)cc1

C-H: Cc1[c]cc(CCO)cc1 + [H] | 471
C-H: Cc1c[c]c(CCO)cc1 + [H] | 470
O-H: Cc1ccc(CC[O])cc1 + [H] | 443
C-C: Cc1cc[c]cc1 + [CH2]CO | 437
C-C: [CH3] + OCCc1cc[c]cc1 | 433
C-O: [CH2]Cc1ccc(C)cc1 + [OH] | 401
C-H: Cc1ccc(C[CH]O)cc1 + [H] | 399
C-H: Cc1ccc([CH]CO)cc1 + [H] | 376
C-H: [CH2]c1ccc(CCO)cc1 + [H] | 374
C-C: [CH2]c1ccc(C)cc1 + [CH2]O | 316

## COCNCC#N

C-C: [CH2]NCOC + [C]#N | 472
N-H: COC[N]CC#N + [H] | 415
C-H: [CH2]OCNCC#N + [H] | 406
C-H: CO[CH]NCC#N + [H] | 395
C-N: [CH2]OC + N#CC[NH] | 361
C-O: [CH3] + N#CCNC[O] | 352
C-H: COCN[CH]C#N + [H] | 352
C-O: C[O] + [CH2]NCC#N | 350
C-N: COC[NH] + [CH2]C#N | 318

## CC(C)c1cccc(C(F)(F)F)n1

C-F: CC(C)c1cccc([C](F)F)n1 + [F] | 499
C-H: CC(C)c1cc[c]c(C(F)(F)F)n1 + [H] | 480
C-H: CC(C)c1[c]ccc(C(F)(F)F)n1 + [H] | 474
C-H: CC(C)c1c[c]cc(C(F)(F)F)n1 + [H] | 471
C-C: CC(C)c1ccc[c]n1 + F[C](F)F | 437
C-H: [CH2]C(C)c1cccc(C(F)(F)F)n1 + [H] | 428
C-C: C[CH]C + FC(F)(F)c1ccc[c]n1 | 416
C-H: C[C](C)c1cccc(C(F)(F)F)n1 + [H] | 361
C-C: [CH3] + C[CH]c1cccc(C(F)(F)F)n1 | 324

## CC(=O)CC(=O)C=CC(O)S(C)(=O)=O

C-H: CC(=O)CC(=O)C=[C]C(O)S(C)(=O)=O + [H] | 465
C-H: CC(=O)CC(=O)[C]=CC(O)S(C)(=O)=O + [H] | 453
C-H: [CH2]S(=O)(=O)C(O)C=CC(=O)CC(C)=O + [H] | 439
C-C: CC(=O)C[C]=O + [CH]=CC(O)S(C)(=O)=O | 415
C-C: [CH]=CC(=O)CC(C)=O + CS(=O)(=O)[CH]O | 409
C-H: [CH2]C(=O)CC(=O)C=CC(O)S(C)(=O)=O + [H] | 403
C-H: CC(=O)[CH]C(=O)C=CC(O)S(C)(=O)=O + [H] | 389
C-C: [CH3] + CS(=O)(=O)C(O)C=CC(=O)C[C]=O | 361
C-O: CC(=O)CC(=O)C=C[CH]S(C)(=O)=O + [OH] | 348
C-C: [CH2]C(C)=O + CS(=O)(=O)C(O)C=C[C]=O | 332
C-C: C[C]=O + [CH2]C(=O)C=CC(O)S(C)(=O)=O | 326
C-H: CC(=O)CC(=O)C=C[C](O)S(C)(=O)=O + [H] | 317
C-S: CC(=O)CC(=O)C=CC(O)[S](=O)=O + [CH3] | 307
C-S: CC(=O)CC(=O)C=C[CH]O + C[S](=O)=O | 177

## CC(C)(C)C1CCCOC(S(C)(=O)=O)CC1

C-H: [CH2]S(=O)(=O)C1CCC(C(C)(C)C)CCCO1 + [H] | 439
C-H: [CH2]C(C)(C)C1CCCOC(S(C)(=O)=O)CC1 + [H] | 424
C-H: CC(C)(C)C1C[CH]COC(S(C)(=O)=O)CC1 + [H] | 411
C-H: CC(C)(C)C1C[CH]C(S(C)(=O)=O)OCCC1 + [H] | 410
C-H: CC(C)(C)C1CC[CH]OC(S(C)(=O)=O)CC1 + [H] | 405
C-H: CC(C)(C)C1[CH]CC(S(C)(=O)=O)OCCC1 + [H] | 402
C-H: CC(C)(C)C1[CH]CCOC(S(C)(=O)=O)CC1 + [H] | 400
C-H: CC(C)(C)[C]1CCCOC(S(C)(=O)=O)CC1 + [H] | 397
C-H: CC(C)(C)C1CCCO[C](S(C)(=O)=O)CC1 + [H] | 389
C-C: [CH3] + C[C](C)C1CCCOC(S(C)(=O)=O)CC1 | 358
C-C: C[C](C)C + CS(=O)(=O)C1CC[CH]CCCO1 | 336
C-S: CC(C)(C)C1CCCOC([S](=O)=O)CC1 + [CH3] | 293
C-S: CC(C)(C)C1CC[CH]OCCC1 + C[S](=O)=O | 287

## CS(=O)(=O)c1cccc(NCC(N)=O)c1

C-H: CS(=O)(=O)c1[c]ccc(NCC(N)=O)c1 + [H] | 483
C-H: CS(=O)(=O)c1[c]c(NCC(N)=O)ccc1 + [H] | 482
N-H: CS(=O)(=O)c1cccc(NCC([NH])=O)c1 + [H] | 479
C-H: CS(=O)(=O)c1cc[c]c(NCC(N)=O)c1 + [H] | 476
C-H: CS(=O)(=O)c1c[c]cc(NCC(N)=O)c1 + [H] | 473
C-H: [CH2]S(=O)(=O)c1cccc(NCC(N)=O)c1 + [H] | 437
C-N: CS(=O)(=O)c1cccc(NC[C]=O)c1 + [NH2] | 425
C-N: CS(=O)(=O)c1c[c]ccc1 + [NH]CC(N)=O | 422
N-H: CS(=O)(=O)c1cccc([N]CC(N)=O)c1 + [H] | 382
C-S: C[S](=O)=O + NC(=O)CNc1c[c]ccc1 | 348
C-H: CS(=O)(=O)c1cccc(N[CH]C(N)=O)c1 + [H] | 339
C-C: [CH2]Nc1cccc(S(C)(=O)=O)c1 + N[C]=O | 334
C-N: CS(=O)(=O)c1cccc([NH])c1 + [CH2]C(N)=O | 306
C-S: [CH3] + NC(=O)CNc1cccc([S](=O)=O)c1 | 300

## CSc1cc2ccc(-c3ccccc3)cc2o1

C-H: CSc1[c]c2ccc(-c3ccccc3)cc2o1 + [H] | 504
C-C: CSc1cc2cc[c]cc2o1 + [c]1ccccc1 | 495
C-H: CSc1cc2ccc(-c3ccccc3)[c]c2o1 + [H] | 481
C-H: CSc1cc2[c]cc(-c3ccccc3)cc2o1 + [H] | 475
C-H: CSc1cc2c[c]c(-c3ccccc3)cc2o1 + [H] | 473
C-H: CSc1cc2ccc(-c3cc[c]cc3)cc2o1 + [H] | 473
C-H: CSc1cc2ccc(-c3c[c]ccc3)cc2o1 + [H] | 471
C-H: CSc1cc2ccc(-c3[c]cccc3)cc2o1 + [H] | 471
C-H: [CH2]Sc1cc2ccc(-c3ccccc3)cc2o1 + [H] | 400
C-S: C[S] + [c]1cc2ccc(-c3ccccc3)cc2o1 | 393
C-S: [CH3] + [S]c1cc2ccc(-c3ccccc3)cc2o1 | 252